**Enthalpies of homolysis, calculated (isolated molecules, 298.15 K, some bonds left out, from a machine-learned potential, ±1.9 kJ/mol)**

**CC(O)C(=O)OCCc1ccccc1**

bond: radicals formed, enthalpy of homolysis (kJ/mol)
C-C: [CH3] (methyl radical) + O=C([CH]O)OCCc1ccccc1, 320.1
C-C: [CH2]OC(=O)C(C)O + [CH2]c1ccccc1 (benzyl radical), 329.5
C-H: C[C](O)C(=O)OCCc1ccccc1 + [H] (hydrogen atom), 344.3
C-H: CC(O)C(=O)OC[CH]c1ccccc1 + [H] (hydrogen atom), 374.0
C-C: C[CH]O + O=[C]OCCc1ccccc1, 378.5
C-O: CC(O)C([O])=O + [CH2]Cc1ccccc1, 389.4
C-H: CC(O)C(=O)O[CH]Cc1ccccc1 + [H] (hydrogen atom), 413.4
C-O: CC(O)[C]=O + [O]CCc1ccccc1, 425.8
C-H: [CH2]C(O)C(=O)OCCc1ccccc1 + [H] (hydrogen atom), 430.6
C-C: [CH2]COC(=O)C(C)O + [c]1ccccc1 (phenyl radical), 436.0
O-H: CC([O])C(=O)OCCc1ccccc1 + [H] (hydrogen atom), 461.3
C-H: CC(O)C(=O)OCCc1[c]cccc1 + [H] (hydrogen atom), 470.1
C-H: CC(O)C(=O)OCCc1c[c]ccc1 + [H] (hydrogen atom), 471.5
C-H: CC(O)C(=O)OCCc1cc[c]cc1 + [H] (hydrogen atom), 472.7

**CC(O)C(=O)OCO**

C-C: [CH3] (methyl radical) + O=C([CH]O)OCO, 317.6
C-H: C[C](O)C(=O)OCO + [H] (hydrogen atom), 340.7
C-O: C[CH]C(=O)OCO + [OH] (hydroxyl radical), 371.9
C-C: C[CH]O + O=[C]OCO, 380.3
C-O: CC(O)C([O])=O + [CH2]O, 397.9
C-H: CC(O)C(=O)O[CH]O + [H] (hydrogen atom), 412.3
C-O: CC(O)[C]=O + [O]CO, 418.4
C-O: [CH2]OC(=O)C(C)O + [OH] (hydroxyl radical), 422.0
C-H: [CH2]C(O)C(=O)OCO + [H] (hydrogen atom), 430.9
O-H: CC(O)C(=O)OC[O] + [H] (hydrogen atom), 449.6
O-H: CC([O])C(=O)OCO + [H] (hydrogen atom), 460.0

**CC(O)C(=O)OCS**

C-S: [CH2]OC(=O)C(C)O + [SH] (sulfanyl radical), 313.1
C-C: [CH3] (methyl radical) + O=C([CH]O)OCS, 318.4
C-H: C[C](O)C(=O)OCS + [H] (hydrogen atom), 341.8
C-O: CC(O)C([O])=O + [CH2]S, 357.1
S-H: CC(O)C(=O)OC[S] + [H] (hydrogen atom), 367.6
C-O: C[CH]C(=O)OCS + [OH] (hydroxyl radical), 372.3
C-C: C[CH]O + O=[C]OCS, 380.0
C-H: CC(O)C(=O)O[CH]S + [H] (hydrogen atom), 408.7
C-O: CC(O)[C]=O + [O]CS, 420.1
C-H: [CH2]C(O)C(=O)OCS + [H] (hydrogen atom), 430.9
O-H: CC([O])C(=O)OCS + [H] (hydrogen atom), 460.8